Computed enthalpies of homolysis (gas phase, 298.15 K, ±1.9 kJ/mol)

CC(=O)NCC(=O)CC=O

bond	radicals formed	enthalpy of homolysis (kJ/mol)
N-H	CC(=O)[N]CC(=O)CC=O + [H] (hydrogen atom)	458
C-H	[CH2]C(=O)NCC(=O)CC=O + [H] (hydrogen atom)	412
C-N	C[C]=O (acetyl radical) + [NH]CC(=O)CC=O	408
C-N	CC([NH])=O + [CH2]C(=O)CC=O	379
C-H	CC(=O)NCC(=O)[CH]C=O + [H] (hydrogen atom)	376
C-H	CC(=O)NCC(=O)C[C]=O + [H] (hydrogen atom)	375
C-C	[CH3] (methyl radical) + O=[C]NCC(=O)CC=O	375
C-H	CC(=O)N[CH]C(=O)CC=O + [H] (hydrogen atom)	336
C-C	[CH2]NC(C)=O + O=[C]CC=O	331
C-C	CC(=O)NC[C]=O + [CH2]C=O	324
C-C	[CH2]C(=O)CNC(C)=O + [CH]=O (formyl radical)	316

O=CC(=O)S

bond	radicals formed	enthalpy of homolysis (kJ/mol)
C-H	O=[C]C(=O)S + [H] (hydrogen atom)	384
S-H	O=CC(=O)[S] + [H] (hydrogen atom)	378
C-S	O=[C]C=O + [SH] (sulfanyl radical)	309
C-C	[CH]=O (formyl radical) + O=[C]S	292